Computed deprotonation enthalpies of CC1CCNC(B(O)OC(=O)O)CC1 (isolated molecules, 298.15 K, from a machine-learned potential, ±2 kJ/mol)

| ion formed | atom | deprotonation enthalpy (kJ/mol) |
| --- | --- | --- |
| CC1CCNC(B(O)OC(=O)[O-])CC1 | O | 1348.7 |
| CC1CCNC(B([O-])OC(=O)O)CC1 | O | 1372.7 |